**Bond dissociation enthalpies (computed, isolated molecules, 298.15 K, ±2 kJ/mol)**

COC(=O)C(NC(=O)c1ccccc1)C(C)(C)C:

| bond | radicals formed | bond dissociation enthalpy (kJ/mol) |
| --- | --- | --- |
| C-O | methyl radical ([CH3]) + CC(C)(C)C(NC(=O)c1ccccc1)C([O])=O | 369.5 |
| C-O | methoxy radical (C[O]) + CC(C)(C)C([C]=O)NC(=O)c1ccccc1 | 419.6 |
| C-C | CO[C]=O + CC(C)(C)[CH]NC(=O)c1ccccc1 | 363.9 |
| C-N | COC(=O)[CH]C(C)(C)C + [NH]C(=O)c1ccccc1 | 375.6 |
| C-N | COC(=O)C([NH])C(C)(C)C + O=[C]c1ccccc1 | 408.2 |
| C-C | COC(=O)C(N[C]=O)C(C)(C)C + phenyl radical ([c]1ccccc1) | 426.0 |
| C-C | COC(=O)[CH]NC(=O)c1ccccc1 + tert-butyl radical (C[C](C)C) | 295.8 |
| C-C | COC(=O)C(NC(=O)c1ccccc1)[C](C)C + methyl radical ([CH3]) | 361.1 |
| C-H | [CH2]OC(=O)C(NC(=O)c1ccccc1)C(C)(C)C + hydrogen atom ([H]) | 417.2 |
| C-H | COC(=O)[C](NC(=O)c1ccccc1)C(C)(C)C + hydrogen atom ([H]) | 387.9 |
| N-H | COC(=O)C([N]C(=O)c1ccccc1)C(C)(C)C + hydrogen atom ([H]) | 452.5 |
| C-H | COC(=O)C(NC(=O)c1[c]cccc1)C(C)(C)C + hydrogen atom ([H]) | 464.6 |
| C-H | COC(=O)C(NC(=O)c1c[c]ccc1)C(C)(C)C + hydrogen atom ([H]) | 471.8 |
| C-H | COC(=O)C(NC(=O)c1cc[c]cc1)C(C)(C)C + hydrogen atom ([H]) | 472.1 |
| C-H | [CH2]C(C)(C)C(NC(=O)c1ccccc1)C(=O)OC + hydrogen atom ([H]) | 428.8 |

OCOCc1cccc2c1CCSC2:

| bond | radicals formed | bond dissociation enthalpy (kJ/mol) |
| --- | --- | --- |
| C-O | hydroxyl radical ([OH]) + [CH2]OCc1cccc2c1CCSC2 | 410.8 |
| C-O | [CH2]O + [O]Cc1cccc2c1CCSC2 | 381.4 |
| C-O | [O]CO + [CH2]c1cccc2c1CCSC2 | 308.0 |
| C-C | [CH2]OCO + [c]1cccc2c1CCSC2 | 416.9 |
| O-H | [O]COCc1cccc2c1CCSC2 + hydrogen atom ([H]) | 439.0 |
| C-H | O[CH]OCc1cccc2c1CCSC2 + hydrogen atom ([H]) | 404.3 |
| C-H | OCO[CH]c1cccc2c1CCSC2 + hydrogen atom ([H]) | 367.4 |
| C-H | OCOCc1[c]ccc2c1CCSC2 + hydrogen atom ([H]) | 472.8 |
| C-H | OCOCc1c[c]cc2c1CCSC2 + hydrogen atom ([H]) | 472.1 |
| C-H | OCOCc1cc[c]c2c1CCSC2 + hydrogen atom ([H]) | 472.2 |
| C-H | OCOCc1cccc2c1[CH]CSC2 + hydrogen atom ([H]) | 361.1 |
| C-H | OCOCc1cccc2c1C[CH]SC2 + hydrogen atom ([H]) | 381.5 |
| C-H | OCOCc1cccc2c1CCS[CH]2 + hydrogen atom ([H]) | 338.8 |

CCC1CCC(C(=O)OC)CC1:

| bond | radicals formed | bond dissociation enthalpy (kJ/mol) |
| --- | --- | --- |
| C-C | methyl radical ([CH3]) + [CH2]C1CCC(C(=O)OC)CC1 | 373.1 |
| C-C | ethyl radical ([CH2]C) + COC(=O)C1CC[CH]CC1 | 368.2 |
| C-C | CCC1CC[CH]CC1 + CO[C]=O | 389.0 |
| C-O | CCC1CCC([C]=O)CC1 + methoxy radical (C[O]) | 418.4 |
| C-O | CCC1CCC(C([O])=O)CC1 + methyl radical ([CH3]) | 363.9 |
| C-H | [CH2]CC1CCC(C(=O)OC)CC1 + hydrogen atom ([H]) | 422.3 |
| C-H | C[CH]C1CCC(C(=O)OC)CC1 + hydrogen atom ([H]) | 412.8 |
| C-H | CC[C]1CCC(C(=O)OC)CC1 + hydrogen atom ([H]) | 408.1 |
| C-H | CCC1[CH]CC(C(=O)OC)CC1 + hydrogen atom ([H]) | 414.5 |
| C-H | CCC1C[CH]C(C(=O)OC)CC1 + hydrogen atom ([H]) | 416.5 |
| C-H | CCC1CC[C](C(=O)OC)CC1 + hydrogen atom ([H]) | 381.2 |
| C-H | [CH2]OC(=O)C1CCC(CC)CC1 + hydrogen atom ([H]) | 414.9 |